# Enthalpies of isomers, computed (gas phase, 298.15 K, ±1 kJ/mol)

## C9H12F2O

{"isomer": "O=C(/C=C/C(F)F)CC1CCC1", "relative_enthalpy_kj_per_mol": 0}
{"isomer": "O=C(/C=C\\C(F)F)CC1CCC1", "relative_enthalpy_kj_per_mol": 8}

## C7H12

{"isomer": "CC/C=C/C1CC1", "relative_enthalpy_kj_per_mol": 81}
{"isomer": "CC#CC(C)(C)C", "relative_enthalpy_kj_per_mol": 73}
{"isomer": "CCC=C=CCC", "relative_enthalpy_kj_per_mol": 93}
{"isomer": "C#CCC(C)(C)C", "relative_enthalpy_kj_per_mol": 83}
{"isomer": "CC#CCCCC", "relative_enthalpy_kj_per_mol": 87}
{"isomer": "C=C[C@H]1C[C@H]1CC", "relative_enthalpy_kj_per_mol": 79}
{"isomer": "CC#C[C@H](C)CC", "relative_enthalpy_kj_per_mol": 81}
{"isomer": "C=CC1CCCC1", "relative_enthalpy_kj_per_mol": 0}
{"isomer": "C=C[C@H]1CC[C@@H]1C", "relative_enthalpy_kj_per_mol": 66}
{"isomer": "C1C[C@H]2CC[C@H]2C1", "relative_enthalpy_kj_per_mol": 8}
{"isomer": "C=C=CCC(C)C", "relative_enthalpy_kj_per_mol": 92}
{"isomer": "C=CC(=C)C(C)C", "relative_enthalpy_kj_per_mol": 37}

## C18H28N4O

{"isomer": "CN(C)[C@]1(C(C)(C)C)COC[C@H](CNc2ccncc2C#N)C1", "relative_enthalpy_kj_per_mol": 2}
{"isomer": "CN(C)[C@]1(C(C)(C)C)COC[C@@H](CNc2ccncc2C#N)C1", "relative_enthalpy_kj_per_mol": 0}

## C6H11BrO2

{"isomer": "OCCC[C@H](Br)[C@@H]1CO1", "relative_enthalpy_kj_per_mol": 2}
{"isomer": "OCCC[C@H](Br)[C@H]1CO1", "relative_enthalpy_kj_per_mol": 0}

## C10H14N2

{"isomer": "CN(C)/C=C/c1ccc(N)cc1", "relative_enthalpy_kj_per_mol": 0}
{"isomer": "CN(C)/C=C\\c1ccc(N)cc1", "relative_enthalpy_kj_per_mol": 15}

## C12H21FNO2P

{"isomer": "C=C(F)[C@]1([C@H](C)C[P@](C)CC(=O)OC)C[C@H]1N", "relative_enthalpy_kj_per_mol": 14}
{"isomer": "C=C(F)[C@]1([C@H](C)C[P@@](C)CC(=O)OC)C[C@@H]1N", "relative_enthalpy_kj_per_mol": 15}
{"isomer": "C=C(F)[C@]1([C@@H](C)C[P@](C)CC(=O)OC)C[C@H]1N", "relative_enthalpy_kj_per_mol": 0}
{"isomer": "C=C(F)[C@]1([C@H](C)C[P@@](C)CC(=O)OC)C[C@H]1N", "relative_enthalpy_kj_per_mol": 19}

## C15H18ClFN4OS

{"isomer": "CSc1ccc2c(c1NO)CC[C@](Cl)([C@@H](C)c1nc(F)n[nH]1)C2", "relative_enthalpy_kj_per_mol": 3}
{"isomer": "CSc1ccc2c(c1NO)CC[C@](Cl)([C@H](C)c1nc(F)n[nH]1)C2", "relative_enthalpy_kj_per_mol": 0}

## C8H10Si

{"isomer": "C#C/C=C/C=C/C=C\\[SiH3]", "relative_enthalpy_kj_per_mol": 6}
{"isomer": "C#C/C=C/C=C/C=C/[SiH3]", "relative_enthalpy_kj_per_mol": 0}
{"isomer": "C#C/C=C/C=C\\C=C\\[SiH3]", "relative_enthalpy_kj_per_mol": 7}
{"isomer": "C#C/C=C/C=C\\C=C/[SiH3]", "relative_enthalpy_kj_per_mol": 14}